## Bonds broken and formed, computed (isolated molecules, 298.15 K, bond dissociation enthalpies in kJ/mol, machine-learned potential, ±2 kJ/mol)

C#Cc1cc2cccc(C#N)c2[nH]1 + hydrogen chloride, Cl → C#Cc1cc2c(Cl)ccc(C#N)c2[nH]1 + hydrogen, [H][H]; broken C-H in C#Cc1cc2cccc(C#N)c2[nH]1 475.3, Cl-H in hydrogen chloride, Cl 431.1; formed C-Cl in C#Cc1cc2c(Cl)ccc(C#N)c2[nH]1 409.1, H-H in hydrogen, [H][H] 435.4; ΔH 906.4 - 844.5 = 61.9 kJ/mol